**Electron affinities of radicals (computed, isolated molecules, 298.15 K, from a machine-learned potential, ±2 kJ/mol)**

radical: anion, electron affinity (kJ/mol)
COC(=O)C1CCCC(C(F)(F)F)[N]1: COC(=O)C1CCCC(C(F)(F)F)[N-]1, 166.1
[C]#Cc1ccnc(C(C)C)n1: [C-]#Cc1ccnc(C(C)C)n1, 359.4
O=C[C](Cl)NC(=O)c1ccccc1: O=C[C-](Cl)NC(=O)c1ccccc1, 215.1
O=CC(Cl)[N]C(=O)c1ccccc1: O=CC(Cl)[N-]C(=O)c1ccccc1, 362.1
NC1[N]CCO1: NC1[N-]CCO1, 130.0
[O]C(C=CC(=O)B(O)O)c1ccc(Cl)cc1: O=C(C=CC([O-])c1ccc(Cl)cc1)B(O)O, 312.8
[O]B(O)C(=O)C=CC(O)c1ccc(Cl)cc1: O=C(C=CC(O)c1ccc(Cl)cc1)B([O-])O, 337.4
C=CCCO[CH]S(C)=O: C=CCCO[CH-]S(C)=O, 146.9
[CH2]S(=O)COCCC=C: C=CCCOCS([CH2-])=O, 189.9
CCCOC(=O)[CH]OC: CCCOC(=O)[CH-]OC, 133.2
[CH2]C(=O)CN(C)C(=O)CC(C)C: [CH2-]C(=O)CN(C)C(=O)CC(C)C, 205.6
CC(=O)[CH]N(C)C(=O)CC(C)C: CC(=O)[CH-]N(C)C(=O)CC(C)C, 199.6
CC(=O)CN(C)C(=O)[CH]C(C)C: CC(=O)CN(C)C(=O)[CH-]C(C)C, 181.7
[C]#CCC(=O)OC(C)Cc1ccc(OC)cc1: [C-]#CCC(=O)OC(C)Cc1ccc(OC)cc1, 331.0
C#C[CH]C(=O)OC(C)Cc1ccc(OC)cc1: C#C[CH-]C(=O)OC(C)Cc1ccc(OC)cc1, 207.5